# Vibrations of CC(=O)/C=C/C=C\C=C\C=O, C9H10O2 (calculated, isolated molecules, harmonic)

Frequencies (harmonic, cm-1): 34, 52, 82, 112, 126, 138, 156, 198, 230, 267, 327, 392, 435, 452, 538, 581, 616, 687, 777, 860, 880, 906, 967, 974, 1004, 1018, 1028, 1046, 1051, 1138, 1176, 1202, 1239, 1278, 1293, 1321, 1350, 1396, 1410, 1454, 1473, 1484, 1608, 1656, 1667, 1742, 1752, 2927, 3041, 3110, 3156, 3164, 3165, 3168, 3177, 3182, 3187
Zero-point energy: 104.1 kcal/mol
Entropy at 298.15 K (vibrations below 60 cm^-1 counted as 60): 459.7 J/(mol K)
Rotational constants (GHz): 2.912, 0.322, 0.290